Distorted molecules: computed positions (nm) and forces (kJ/mol/nm, ±9); atoms in the order of the SMILES, hydrogens last

# COCOC(=N)CCC(C)=O

Energy above the relaxed shape: 54.3 kJ/mol

24
positions, forces
C -0.2772 0.0245 0.1432 1627 786 292
O -0.2605 0.1305 0.0496 116 -128 -213
C -0.2626 0.0865 -0.0796 -286 -1741 -1130
O -0.1616 -0.0170 -0.1105 -843 1750 715
C -0.0329 0.0265 -0.0990 277 -4932 -1692
N 0.0177 0.1328 -0.0656 -632 3440 1211
C 0.0548 -0.0964 -0.1399 536 1452 344
C 0.1985 -0.0774 -0.0864 -1676 1026 739
C 0.1956 -0.0713 0.0675 3460 1142 -2780
C 0.3173 -0.0103 0.1331 198 494 -1499
O 0.1076 -0.1197 0.1256 -3346 -1606 2591
H -0.3623 -0.0312 0.1193 -1308 -975 -349
H -0.1876 -0.0393 0.1483 -324 169 -124
H -0.2898 0.0747 0.2370 -121 46 541
H -0.3563 0.0323 -0.1101 602 522 547
H -0.2463 0.1692 -0.1467 76 421 -17
H -0.0592 0.1987 -0.0374 1126 -422 -207
H 0.0083 -0.1855 -0.0999 3 -95 52
H 0.0577 -0.1034 -0.2489 -159 3 67
H 0.2439 0.0129 -0.1246 36 225 -169
H 0.2588 -0.1584 -0.1138 967 -1267 -397
H 0.4094 -0.0496 0.0868 -367 212 73
H 0.3195 -0.0295 0.2362 -94 -220 1335
H 0.3132 0.0981 0.1145 129 -301 69

# C/N=C(/CCO)Cc1ccc([N+](=O)[O-])cc1

Energy above the relaxed shape: 273.6 kJ/mol

30
positions, forces
C -0.1240 -0.2190 -0.1779 409 618 -811
N 0.0208 -0.1865 -0.1682 -3739 -1981 -5151
C 0.0633 -0.1421 -0.0652 1205 1750 4559
C 0.2030 -0.1024 -0.0584 4617 -829 371
C 0.2723 -0.0904 -0.2011 -69 -938 289
O 0.2760 -0.2243 -0.2744 2540 3216 1519
C -0.0123 -0.1301 0.0623 2211 -2243 2946
C -0.0501 0.0037 0.1018 -86 1844 -482
C -0.0424 0.0532 0.2325 -965 -675 762
C -0.0956 0.1778 0.2615 2492 -1159 6347
C -0.1322 0.2594 0.1677 -1729 5002 -2905
N -0.1711 0.4046 0.2010 -715 -489 -7283
O -0.1696 0.4348 0.3113 -81 1869 4763
O -0.2029 0.4824 0.0979 973 -2327 3246
C -0.1300 0.2329 0.0366 499 -4346 -3841
C -0.0884 0.0905 0.0008 -1235 4143 1822
H -0.1936 -0.1672 -0.1128 244 709 166
H -0.1415 -0.3194 -0.1528 113 -1603 132
H -0.1581 -0.2057 -0.2813 272 54 284
H 0.2272 -0.0079 0.0023 -686 -1223 -809
H 0.2667 -0.1905 -0.0038 -1520 1874 -947
H 0.2163 -0.0099 -0.2553 494 -915 -72
H 0.3794 -0.0583 -0.1885 -1118 -471 -196
H 0.1870 -0.2447 -0.2836 -2587 -543 -201
H 0.0603 -0.1702 0.1475 -1136 655 -1589
H -0.0945 -0.1982 0.0725 -545 -297 -345
H -0.0147 -0.0116 0.3170 115 285 -607
H -0.0852 0.2255 0.3712 -456 -1394 -2460
H -0.1643 0.2947 -0.0491 406 -178 1242
H -0.0931 0.0652 -0.1017 75 -409 -751

# NCC(=O)O/N=C/CF

Energy above the relaxed shape: 420.8 kJ/mol

16
positions, forces
N -0.1764 0.3122 0.0654 3621 534 1900
C -0.0565 0.2306 0.0690 -5141 -3228 1463
C -0.0776 0.0927 0.0098 1330 -541 54
O -0.1707 0.0415 -0.0357 -3355 0 -885
O 0.0388 0.0091 0.0097 3250 10580 4065
N 0.0172 -0.1024 -0.0205 2158 -13526 -4002
C 0.1358 -0.1878 -0.0228 -6880 10132 2089
C 0.1316 -0.3054 -0.0783 3690 -8695 1955
F 0.2430 -0.3287 -0.1576 709 241 -682
H -0.2408 0.2642 0.1151 -2873 -1285 1489
H -0.2044 0.3284 -0.0241 -1005 355 -2692
H -0.0223 0.2056 0.1644 660 501 1629
H 0.0072 0.2715 0.0124 5334 3119 -3577
H 0.2159 -0.1404 0.0163 2755 991 960
H 0.0549 -0.3388 -0.1318 -3514 -731 -1723
H 0.1519 -0.3892 0.0139 -739 1551 -2044

# C[S@](=O)CC(=O)[C@@H](O)C(N)=O

Energy above the relaxed shape: 873.9 kJ/mol

20
positions, forces
C 0.1830 -0.1725 -0.1224 -8169 -1961 -301
S 0.0971 -0.0080 -0.1867 -2119 -8183 -4637
O 0.1670 0.0744 -0.1016 2902 6677 6315
C -0.0644 -0.0630 -0.1309 -2635 2841 1027
C -0.0666 -0.0969 0.0244 -2271 -1367 1216
O -0.0956 -0.2079 0.0672 867 872 -1221
C -0.0656 0.0161 0.1423 8787 -6890 -2612
O 0.0735 0.0416 0.1784 457 1137 -4288
C -0.1293 0.1202 0.1045 -10720 13119 -3448
N -0.0782 0.2448 0.1484 -16880 468 -7776
O -0.2572 0.1253 0.0480 6290 -988 2225
H 0.1672 -0.1756 -0.0113 429 175 -1196
H 0.1243 -0.2681 -0.1780 1421 2350 1682
H 0.2713 -0.1713 -0.1612 5435 301 -1681
H -0.1135 -0.1343 -0.2076 1186 656 1572
H -0.1401 0.0357 -0.1334 1835 -2189 -35
H -0.1081 -0.0246 0.2211 -2029 -2360 3480
H 0.1243 0.0845 0.0479 -898 -1479 3063
H -0.1449 0.3519 0.1287 2582 -4883 611
H -0.0037 0.2568 0.1815 13531 1706 6004

# C=CC/N=C/C(C)(C)C

Energy above the relaxed shape: 44.7 kJ/mol

24
positions, forces
C -0.2641 0.2005 -0.0624 0 -5 1
C -0.1650 0.2506 -0.1358 20 -239 105
C -0.0333 0.1832 -0.1606 388 -692 716
N -0.0216 0.0483 -0.0970 -6370 2316 -7125
C 0.0564 0.0292 -0.0125 5440 -1059 5783
C 0.0737 -0.1032 0.0569 171 -181 249
C -0.0244 -0.2067 0.0040 7 18 29
C 0.0515 -0.0807 0.2067 10 -29 -23
C 0.2175 -0.1499 0.0335 0 -3 33
H -0.2554 0.1034 -0.0157 7 3 -4
H -0.3560 0.2554 -0.0487 -4 -1 -1
H -0.1766 0.3478 -0.1824 32 -4 -18
H 0.0475 0.2471 -0.1220 -18 59 -53
H -0.0184 0.1747 -0.2685 28 -231 81
H 0.1234 0.1094 0.0222 290 46 253
H -0.1273 -0.1747 0.0199 3 -1 -6
H -0.0090 -0.3016 0.0556 -1 9 -9
H -0.0111 -0.2222 -0.1030 3 -1 -3
H 0.0695 -0.1732 0.2615 -5 10 11
H 0.1193 -0.0045 0.2455 -2 -7 -4
H -0.0509 -0.0486 0.2263 1 1 5
H 0.2894 -0.0760 0.0695 -11 -1 -5
H 0.2362 -0.1668 -0.0725 0 -5 -14
H 0.2357 -0.2433 0.0868 9 0 -3

# C=C(O)CP(C)C

Energy above the relaxed shape: 280.8 kJ/mol

18
positions, forces
C 0.2783 -0.0025 -0.0582 -10303 1099 -1057
C 0.1618 0.0854 -0.0573 2061 -8295 -1575
O 0.1662 0.2076 -0.0205 4635 1116 -347
C 0.0198 0.0162 -0.0928 1715 3540 -1062
P -0.0810 0.0615 0.0432 -3111 -1323 1727
C -0.0359 -0.0735 0.1596 -643 -62 3405
C -0.2479 -0.0237 -0.0109 -499 -8 1969
H 0.2661 -0.0996 -0.0944 75 -1113 -373
H 0.3563 0.0452 -0.0418 7271 3354 1500
H 0.0843 0.2364 -0.0047 -4826 2053 1069
H 0.0236 -0.0884 -0.1127 339 -566 -416
H -0.0223 0.0819 -0.1764 504 -1237 478
H 0.0658 -0.0519 0.2076 -1282 -406 -675
H -0.0345 -0.1761 0.1122 -154 1067 554
H -0.1200 -0.0712 0.2621 2384 -193 -3114
H -0.2268 -0.1297 -0.0364 -109 613 147
H -0.3380 -0.0228 0.0701 2334 169 -1692
H -0.2811 0.0288 -0.0981 -389 194 -539

# C=C[C@H](CO)C[C@H](S)C=C

Energy above the relaxed shape: 42.3 kJ/mol

24
positions, forces
C -0.1718 0.0808 -0.1906 636 -119 -455
C -0.0439 0.0978 -0.1505 -1161 -519 -72
C -0.0027 0.1240 -0.0087 -55 -103 -847
C 0.0857 0.2462 -0.0067 96 681 3181
O 0.0287 0.3630 -0.0600 2462 -385 -1373
C 0.0678 0.0033 0.0533 2154 1496 -1656
C -0.0126 -0.1181 0.0602 -566 -1847 546
S -0.1520 -0.0846 0.1730 -556 -731 169
C 0.0680 -0.2326 0.1153 84 -1922 -1629
C 0.0852 -0.3500 0.0454 -164 1097 1331
H -0.2531 0.0883 -0.1195 10 21 18
H -0.1993 0.0559 -0.2950 335 270 778
H 0.0375 0.0868 -0.2202 154 14 -313
H -0.0915 0.1419 0.0487 -582 342 390
H 0.1799 0.2284 -0.0530 535 -84 -883
H 0.1166 0.2650 0.1039 -530 -221 -1381
H -0.0551 0.3778 -0.0263 -2232 184 1040
H 0.1579 -0.0186 -0.0121 -778 123 631
H 0.1085 0.0320 0.1492 10 -30 467
H -0.0514 -0.1465 -0.0379 -3 136 95
H -0.1960 -0.2139 0.1840 276 734 -95
H 0.1150 -0.2210 0.2118 -9 119 123
H 0.0383 -0.3697 -0.0502 -32 280 -1
H 0.1409 -0.4343 0.0874 -85 463 -64

# CO[N+](=O)[O-]

Energy above the relaxed shape: 15.2 kJ/mol

8
positions, forces
C -0.0290 -0.0941 0.0180 478 -2159 -271
O 0.0766 -0.0107 -0.0290 172 -552 -266
N 0.0442 0.1235 -0.0264 -2824 -1252 1244
O -0.0671 0.1495 0.0178 607 248 -267
O 0.1277 0.1930 -0.0669 1904 1752 -908
H -0.0492 -0.0750 0.1221 -109 98 235
H -0.1213 -0.0881 -0.0411 477 200 96
H 0.0161 -0.1998 0.0074 -704 1665 137